**Calculated reaction enthalpies from bond strengths (gas phase, 298.15 K, bond dissociation enthalpies in kJ/mol, ±2 kJ/mol)**

COC(=O)C1C=CC1 + Br (hydrogen bromide) -> BrC1C=CC1 + COC=O (methyl formate); broken C-C in COC(=O)C1C=CC1 351.8, Br-H in Br (hydrogen bromide) 364.7; formed C-Br in BrC1C=CC1 262.4, C-H in COC=O (methyl formate) 415.9; ΔH 716.5 - 678.3 = 38.2 kJ/mol